**Conformers, calculated (isolated molecules, atoms numbered as in the SMILES, hydrogens last, ±0.1 kcal/mol)**

C=C[C@H]1C[C@@H](/N=N/[C@H]2CCCCO2)O[C@H]1F:

conformer: shape | energy above the lowest (kcal/mol)
- 1: C1-C2-C3-C4 121°; C4-C5-N6-N7 -112°; N6-N7-C8-C9 96°; N7 on C8 equatorial | 0.00
- 2: C1-C2-C3-C4 9°; C4-C5-N6-N7 -111°; N6-N7-C8-C9 95°; N7 on C8 equatorial | 1.30
- 3: C1-C2-C3-C4 122°; C4-C5-N6-N7 -117°; N6-N7-C8-C9 -125°; N7 on C8 equatorial | 1.91
- 4: C1-C2-C3-C4 -121°; C4-C5-N6-N7 -106°; N6-N7-C8-C9 104°; N7 on C8 equatorial | 2.42

CC(=O)CCOCc1ccc(F)cc1:

- 1: C1-C2-C4-C5 122°; C2-C4-C5-O6 -61°; C4-C5-O6-C7 176°; C5-O6-C7-C8 -68°; O6-C7-C8-C9 146° | 0.00
- 2: C1-C2-C4-C5 112°; C2-C4-C5-O6 -62°; C4-C5-O6-C7 172°; C5-O6-C7-C8 -176°; O6-C7-C8-C9 -113° | 0.62
- 3: C1-C2-C4-C5 -175°; C2-C4-C5-O6 -178°; C4-C5-O6-C7 -178°; C5-O6-C7-C8 69°; O6-C7-C8-C9 -126° | 0.62
- 4: C1-C2-C4-C5 -47°; C2-C4-C5-O6 -61°; C4-C5-O6-C7 177°; C5-O6-C7-C8 -73°; O6-C7-C8-C9 -63° | 0.67
- 5: C1-C2-C4-C5 -179°; C2-C4-C5-O6 179°; C4-C5-O6-C7 -179°; C5-O6-C7-C8 -178°; O6-C7-C8-C9 43° | 1.13

N[C@H](C(=O)NCCO)C(F)(F)F:

- 1: H13-N1-C2-C3 172°; N1-C2-C3-O4 154°; C2-C3-N5-C6 -172°; C3-N5-C6-C7 -70°; N5-C6-C7-O8 82°; hydrogen bond O8-H···O4 1.87 Å | 0.00
- 2: H13-N1-C2-C3 159°; N1-C2-C3-O4 -27°; C2-C3-N5-C6 170°; C3-N5-C6-C7 -95°; N5-C6-C7-O8 -62° | 0.27
- 3: H13-N1-C2-C3 -167°; N1-C2-C3-O4 -167°; C2-C3-N5-C6 173°; C3-N5-C6-C7 -87°; N5-C6-C7-O8 -64° | 0.51
- 4: H13-N1-C2-C3 37°; N1-C2-C3-O4 -26°; C2-C3-N5-C6 175°; C3-N5-C6-C7 146°; N5-C6-C7-O8 58° | 0.53
- 5: H13-N1-C2-C3 -166°; N1-C2-C3-O4 -163°; C2-C3-N5-C6 179°; C3-N5-C6-C7 -83°; N5-C6-C7-O8 -62° | 0.89

COC(=O)[C@H](CF)C(=O)NCCN:

- 1: C1-O2-C3-O4 -1°; O2-C3-C5-C6 -70°; C3-C5-C6-F7 -62°; C3-C5-C8-O9 -170°; C5-C8-N10-C11 175°; hydrogen bond N10-H···O4 1.93 Å | 0.00
- 2: C1-O2-C3-O4 -1°; O2-C3-C5-C6 -120°; C3-C5-C6-F7 62°; C3-C5-C8-O9 -152°; C5-C8-N10-C11 170°; hydrogen bond N10-H···O4 2.08 Å | 0.54
- 3: C1-O2-C3-O4 -1°; O2-C3-C5-C6 -117°; C3-C5-C6-F7 61°; C3-C5-C8-O9 -151°; C5-C8-N10-C11 178°; hydrogen bond N10-H···O4 2.04 Å | 1.09
- 4: C1-O2-C3-O4 0°; O2-C3-C5-C6 -152°; C3-C5-C6-F7 67°; C3-C5-C8-O9 127°; C5-C8-N10-C11 -180° | 1.70
- 5: C1-O2-C3-O4 -1°; O2-C3-C5-C6 124°; C3-C5-C6-F7 -60°; C3-C5-C8-O9 -91°; C5-C8-N10-C11 -174° | 2.36

C=C[C@H](O/C=C/C=O)c1ccncc1:

- 1: C1-C2-C3-O4 130°; C2-C3-O4-C5 163°; C3-O4-C5-C6 2°; C5-C6-C7-O8 179°; C2-C3-C9-C10 -97° | 0.00
- 2: C1-C2-C3-O4 -129°; C2-C3-O4-C5 78°; C3-O4-C5-C6 -1°; C5-C6-C7-O8 180°; C2-C3-C9-C10 90° | 0.53
- 3: C1-C2-C3-O4 -121°; C2-C3-O4-C5 69°; C3-O4-C5-C6 -180°; C5-C6-C7-O8 180°; C2-C3-C9-C10 -68° | 1.27
- 4: C1-C2-C3-O4 -124°; C2-C3-O4-C5 165°; C3-O4-C5-C6 3°; C5-C6-C7-O8 1°; C2-C3-C9-C10 -86° | 1.76
- 5: C1-C2-C3-O4 -134°; C2-C3-O4-C5 76°; C3-O4-C5-C6 0°; C5-C6-C7-O8 -179°; C2-C3-C9-C10 23° | 1.90

FC(F)(F)O[C@H]1C[C@H]1S:

- 1: F1-C2-O5-C6 177°; C2-O5-C6-C7 -168°; C7-C8-S9-H14 143° | 0.00
- 2: F1-C2-O5-C6 -63°; C2-O5-C6-C7 -165°; C7-C8-S9-H14 -68° | 0.82
- 3: F1-C2-O5-C6 -65°; C2-O5-C6-C7 83°; C7-C8-S9-H14 -79° | 1.02
- 4: F1-C2-O5-C6 53°; C2-O5-C6-C7 -172°; C7-C8-S9-H14 48° | 1.73